# Conformers, calculated (gas phase, atoms numbered as in the SMILES, hydrogens last, ±0.004 eV)

## CN(C)[C@@H]1C[C@@H](N)CN[C@H]1C(=O)O

conformer: shape, energy above the lowest (eV)
1: C1-N2-C4-C5 -46°; C5-C6-N7-H24 -64°; N9-C10-C11-O12 156°; C10-C11-O13-H30 6°; N2 on C4 axial; N7 on C6 equatorial; C11 on C10 axial; hydrogen bond O13-H···N9 1.95 Å, 0.000
2: C1-N2-C4-C5 -75°; C5-C6-N7-H24 -175°; N9-C10-C11-O12 53°; C10-C11-O13-H30 -178°; N2 on C4 equatorial; N7 on C6 axial; C11 on C10 equatorial, 0.038
3: C1-N2-C4-C5 -80°; C5-C6-N7-H24 68°; N9-C10-C11-O12 -9°; C10-C11-O13-H30 -6°; hydrogen bond O13-H···N2 1.80 Å, 0.063
4: C1-N2-C4-C5 77°; C5-C6-N7-H24 -172°; N9-C10-C11-O12 -127°; C10-C11-O13-H30 -179°; N2 on C4 equatorial; N7 on C6 axial; C11 on C10 equatorial, 0.105
5: C1-N2-C4-C5 51°; C5-C6-N7-H24 -64°; N9-C10-C11-O12 156°; C10-C11-O13-H30 6°; N2 on C4 axial; N7 on C6 equatorial; C11 on C10 axial; hydrogen bond O13-H···N9 1.90 Å, 0.150

## CN(C)[C@@H]1C[C@H](N)CN[C@@H]1C(=O)O

1: C1-N2-C4-C5 61°; C5-C6-N7-H24 -87°; N9-C10-C11-O12 53°; C10-C11-O13-H30 16°; N2 on C4 axial; N7 on C6 axial; C11 on C10 equatorial; hydrogen bond O13-H···N2 1.66 Å, 0.000
2: C1-N2-C4-C5 -73°; C5-C6-N7-H24 -177°; N9-C10-C11-O12 13°; C10-C11-O13-H30 -175°; N2 on C4 axial; N7 on C6 axial; C11 on C10 equatorial; hydrogen bond N7-H···N2 2.20 Å, 0.024
3: C1-N2-C4-C5 -50°; C5-C6-N7-H24 176°; N9-C10-C11-O12 120°; C10-C11-O13-H30 180°; N2 on C4 equatorial; N7 on C6 equatorial; C11 on C10 axial, 0.080
4: C1-N2-C4-C5 -69°; C5-C6-N7-H24 -66°; N9-C10-C11-O12 43°; C10-C11-O13-H30 22°; hydrogen bond O13-H···N2 1.68 Å, 0.084
5: C1-N2-C4-C5 -67°; C5-C6-N7-H24 -175°; N9-C10-C11-O12 58°; C10-C11-O13-H30 13°; N2 on C4 axial; N7 on C6 axial; C11 on C10 equatorial; hydrogen bond O13-H···N2 1.66 Å, 0.096